## Calculated reaction enthalpies from bond strengths (gas phase, 298.15 K, bond dissociation enthalpies in kcal/mol, from a machine-learned potential, ±0.5 kcal/mol)

Cc1c[nH]c(C2CC2)n1 + C (methane) → CCc1c[nH]c(C2CC2)n1 + [H][H] (hydrogen)
Broken: C-H in Cc1c[nH]c(C2CC2)n1 90.4, C-H in C (methane) 104.7
Formed: C-C in CCc1c[nH]c(C2CC2)n1 78.3, H-H in [H][H] (hydrogen) 104.1
ΔH = 195.1 - 182.4 = 12.7 kcal/mol